## Conformers (calculated, gas phase, atoms numbered as in the SMILES, hydrogens last, ±0.1 kcal/mol)

### O[C@H](c1nn[nH]n1)c1cccc2cscc12

conformer	shape	relative energy (kcal/mol)
1	H17-O1-C2-C3 -23°; O1-C2-C3-N4 11°; O1-C2-C8-C9 -121°; hydrogen bond O1-H···N4 2.15 Å	0.00
2	H17-O1-C2-C3 47°; O1-C2-C3-N4 131°; O1-C2-C8-C9 9°	0.07
3	H17-O1-C2-C3 -178°; O1-C2-C3-N4 122°; O1-C2-C8-C9 14°	0.87
4	H17-O1-C2-C3 -30°; O1-C2-C3-N4 -180°; O1-C2-C8-C9 -124°	0.94
5	H17-O1-C2-C3 178°; O1-C2-C3-N4 -63°; O1-C2-C8-C9 16°	1.46

### O[C@H](c1nnc(OCn2cccc2)o1)[C@H](F)c1ccccc1

conformer	shape	relative energy (kcal/mol)
1	H23-O1-C2-C3 14°; O1-C2-C3-N4 -8°; N5-C6-O7-C8 -13°; C6-O7-C8-N9 -77°; O7-C8-N9-C10 99°; hydrogen bond O1-H···N4 2.14 Å	0.00
2	H23-O1-C2-C3 16°; O1-C2-C3-N4 -9°; N5-C6-O7-C8 -13°; C6-O7-C8-N9 -77°; O7-C8-N9-C10 -79°; hydrogen bond O1-H···N4 2.15 Å	0.01
3	H23-O1-C2-C3 38°; O1-C2-C3-N4 -42°; N5-C6-O7-C8 -13°; C6-O7-C8-N9 -79°; O7-C8-N9-C10 96°	0.44
4	H23-O1-C2-C3 11°; O1-C2-C3-N4 -7°; N5-C6-O7-C8 0°; C6-O7-C8-N9 -179°; O7-C8-N9-C10 -85°; hydrogen bond O1-H···N4 2.13 Å	2.40